## Bond strengths, computed (gas phase, 298.15 K, some bonds left out, ±0.02 eV)

### NCC1C=N1

bond	radicals formed	bond dissociation enthalpy (eV)
C-C	[CH2]N + [CH]1C=N1	3.804
N-H	[NH]CC1C=N1 + hydrogen atom, [H]	4.369
C-H	NC[C]1C=N1 + hydrogen atom, [H]	4.457
C-H	NCC1[C]=N1 + hydrogen atom, [H]	4.290

### Nc1ccc(C2C=N2)cc1

bond	radicals formed	bond dissociation enthalpy (eV)
C-N	amino radical, [NH2] + [c]1ccc(C2C=N2)cc1	4.518
C-C	Nc1cc[c]cc1 + [CH]1C=N1	4.763
N-H	[NH]c1ccc(C2C=N2)cc1 + hydrogen atom, [H]	3.893
C-H	Nc1[c]cc(C2C=N2)cc1 + hydrogen atom, [H]	4.906
C-H	Nc1c[c]c(C2C=N2)cc1 + hydrogen atom, [H]	4.895
C-H	Nc1ccc([C]2C=N2)cc1 + hydrogen atom, [H]	4.165

### OC1C=N1

bond	radicals formed	bond dissociation enthalpy (eV)
C-O	hydroxyl radical, [OH] + [CH]1C=N1	4.472
C-H	O[C]1C=N1 + hydrogen atom, [H]	4.485
C-H	OC1[C]=N1 + hydrogen atom, [H]	4.087

### SC1C=N1

bond	radicals formed	bond dissociation enthalpy (eV)
C-S	sulfanyl radical, [SH] + [CH]1C=N1	3.412
S-H	[S]C1C=N1 + hydrogen atom, [H]	3.597
C-H	S[C]1C=N1 + hydrogen atom, [H]	4.292
C-H	SC1[C]=N1 + hydrogen atom, [H]	4.160

### [SiH3]C1C=N1

bond	radicals formed	bond dissociation enthalpy (eV)
C-Si	[SiH3] + [CH]1C=N1	3.784
Si-H	[SiH2]C1C=N1 + hydrogen atom, [H]	3.956
C-H	[SiH3][C]1C=N1 + hydrogen atom, [H]	4.018
C-H	[SiH3]C1[C]=N1 + hydrogen atom, [H]	4.283

### CC#CC1CC(=O)OC1=O

bond	radicals formed	bond dissociation enthalpy (eV)
C-C	methyl radical, [CH3] + [C]#CC1CC(=O)OC1=O	5.531
C-C	[C]#CC + O=C1[CH]CC(=O)O1	5.002
C-H	[CH2]C#CC1CC(=O)OC1=O + hydrogen atom, [H]	3.984
C-H	CC#C[C]1CC(=O)OC1=O + hydrogen atom, [H]	3.508
C-H	CC#CC1[CH]C(=O)OC1=O + hydrogen atom, [H]	4.163

### CC(=O)C1CC(=O)OC1=O

bond	radicals formed	bond dissociation enthalpy (eV)
C-C	methyl radical, [CH3] + O=[C]C1CC(=O)OC1=O	3.873
C-C	acetyl radical, C[C]=O + O=C1[CH]CC(=O)O1	3.338
C-H	[CH2]C(=O)C1CC(=O)OC1=O + hydrogen atom, [H]	4.177
C-H	CC(=O)[C]1CC(=O)OC1=O + hydrogen atom, [H]	3.883
C-H	CC(=O)C1[CH]C(=O)OC1=O + hydrogen atom, [H]	4.186

### CC(=O)OC1CC(=O)OC1=O

bond	radicals formed	bond dissociation enthalpy (eV)
C-C	methyl radical, [CH3] + O=[C]OC1CC(=O)OC1=O	4.237
C-O	acetyl radical, C[C]=O + [O]C1CC(=O)OC1=O	4.412
C-O	CC([O])=O + O=C1[CH]CC(=O)O1	3.452
C-H	[CH2]C(=O)OC1CC(=O)OC1=O + hydrogen atom, [H]	4.281
C-H	CC(=O)O[C]1CC(=O)OC1=O + hydrogen atom, [H]	3.980
C-H	CC(=O)OC1[CH]C(=O)OC1=O + hydrogen atom, [H]	4.183